## Heats of reaction (computed, isolated molecules, 298.15 K, machine-learned potential, ±0.03 eV)

reaction,reaction enthalpy (eV)
C=Cc1ccc2nc(C#N)[nH]c2c1 + O[N+](=O)[O-] = C=Cc1cc([N+](=O)[O-])c2nc(C#N)[nH]c2c1 + O,-1.036
C=Cc1ccc2nc(C#N)[nH]c2c1 + ClCl = C=Cc1cc2[nH]c(C#N)nc2cc1Cl + Cl,-1.182
C=Cc1ccc2nc(C#N)[nH]c2c1 + O = N#Cc1nc2ccc(CCO)cc2[nH]1,-0.321
C=Cc1ccc2nc(C#N)[nH]c2c1 + ClCl = C=Cc1cc(Cl)c2nc(C#N)[nH]c2c1 + Cl,-1.193
C=Cc1ccc2nc(C#N)[nH]c2c1 + C = C#N + C=Cc1ccc2nc(C)[nH]c2c1,0.060
C=Cc1ccc2nc(C#N)[nH]c2c1 + O = CC(O)c1ccc2nc(C#N)[nH]c2c1,-0.434
C=Cc1ccc2nc(C#N)[nH]c2c1 + C=CC=C = N#Cc1nc2ccc(C3CC=CCC3)cc2[nH]1,-1.631
C=Cc1ccc2nc(C#N)[nH]c2c1 + BrBr = N#Cc1nc2ccc(C(Br)CBr)cc2[nH]1,-1.134
C=Cc1ccc2nc(C(=O)O)[nH]c2c1 + O = CC(O)c1ccc2nc(C(=O)O)[nH]c2c1,-0.431
C=Cc1ccc2nc(C(=O)O)[nH]c2c1 + C = C=C + Cc1ccc2nc(C(=O)O)[nH]c2c1,0.295
C=Cc1ccc2nc(C(=O)O)[nH]c2c1 + C=CC=C = O=C(O)c1nc2ccc(C3CC=CCC3)cc2[nH]1,-1.630
C=Cc1ccc2nc(C(=O)O)[nH]c2c1 + O[N+](=O)[O-] = C=Cc1cc([N+](=O)[O-])c2nc(C(=O)O)[nH]c2c1 + O,-1.083
C=Cc1ccc2nc(C(=O)O)[nH]c2c1 = C=Cc1ccc2nc[nH]c2c1 + O=C=O,-0.108
C=Cc1ccc2nc(C(=O)O)[nH]c2c1 + CN = C=Cc1ccc2nc(C(=O)NC)[nH]c2c1 + O,-0.484
C=Cc1ccc2nc(C(=O)O)[nH]c2c1 + ClCl = C=Cc1ccc2nc(C(=O)O)[nH]c2c1Cl + Cl,-1.233
C=Cc1ccc2nc(C(=O)O)[nH]c2c1 + [H][H] = CCc1ccc2nc(C(=O)O)[nH]c2c1,-1.226